Geometry, calculated (gas phase, Å, at the energy minimum)

29
C9H16O3S
H 2.61 1.52 -1.58
C -0.16 -3.73 1.29
H -2.64 0.09 -0.50
H -0.50 0.89 -1.66
H -0.94 2.03 1.12
H 0.52 -4.50 1.65
O 1.83 -2.69 0.00
H -0.91 -3.48 2.02
C -2.21 0.43 0.44
C 0.75 2.48 -0.98
H 1.08 0.51 0.91
C -0.12 1.26 -0.71
H 1.50 1.84 -2.91
C 0.68 0.14 -0.04
H -0.51 -1.52 -0.72
H 0.11 3.28 -1.37
C 1.88 2.23 -1.97
H 2.41 3.16 -2.19
H 1.16 2.84 -0.04
C -1.31 1.63 0.17
H -3.03 0.67 1.12
O -1.80 -1.32 2.02
C -0.19 -1.09 0.24
H 1.52 -0.17 -0.65
O 1.31 -1.82 2.27
S 0.87 -2.33 1.01
H -0.60 -4.04 0.34
H -1.89 2.43 -0.30
C -1.44 -0.73 1.03

Structure: CC[C@@H]1CCC(=O)[C@H](S(C)(=O)=O)C1

28
C11H13FO2S
H 2.61 -0.19 1.26
S 2.02 0.98 -0.71
H -3.39 1.09 -1.20
H 0.57 3.21 -1.04
H 0.45 -1.17 1.86
H -1.17 -3.05 1.58
C 0.53 -1.84 1.01
O 0.77 1.29 1.59
F -1.15 -4.71 -0.39
H -1.39 2.74 1.25
O -1.68 2.02 -0.67
C 1.54 -1.64 0.08
H -1.60 3.97 -0.01
H 3.50 -0.77 -0.16
H 2.41 -2.34 -1.76
C 0.96 1.74 0.49
H 0.77 3.84 0.60
C -0.27 -3.70 -0.24
H 0.78 -4.21 -2.03
H -3.28 1.49 0.53
C 1.63 -2.49 -1.02
C 0.72 -3.53 -1.19
C 0.34 3.03 0.01
C -1.16 2.99 0.21
C -3.06 1.84 -0.48
C 2.51 -0.50 0.23
H -3.61 2.77 -0.66
C -0.38 -2.88 0.86

Structure: COCCC(=O)SCc1ccc(F)cc1

27
C8H16N2O
H 0.33 3.28 -0.49
H -1.83 1.39 1.63
C -1.05 -0.91 0.81
N -0.28 1.41 0.22
H -1.31 2.99 1.09
H -1.40 -3.02 0.29
H -0.62 -0.64 1.78
H 1.17 1.91 -1.22
H 1.37 0.84 1.12
H -1.25 0.10 -1.09
H -2.13 -0.85 0.89
H -0.50 2.29 -1.70
N 2.09 0.14 1.00
H 0.12 -2.72 1.10
C -1.50 1.97 0.77
H -0.57 -2.15 -1.79
O 2.87 -1.52 -0.31
H 0.99 -0.30 -1.84
C 0.70 -0.69 -0.86
C 0.14 -2.11 -0.97
C -0.51 0.05 -0.27
H -2.31 1.99 0.02
H 0.93 -2.84 -1.16
C 1.99 -0.73 -0.03
H 2.96 0.17 1.50
C 0.20 2.26 -0.86
C -0.58 -2.32 0.37

Structure: CN(C)[C@@H]1CCC[C@@H]1C(N)=O